Conformers (calculated, gas phase, atoms numbered as in the SMILES, hydrogens last, machine-learned potential, ±0.004 eV)

CC(=O)N[N@@]1C[C@@H]1CF:

| conformer | shape | energy above the lowest (eV) |
| --- | --- | --- |
| 1 | C1-C2-N4-N5 -163°; C2-N4-N5-C6 -137°; C6-C7-C8-F9 89° | 0.000 |
| 2 | C1-C2-N4-N5 162°; C2-N4-N5-C6 74°; C6-C7-C8-F9 -153° | 0.008 |
| 3 | C1-C2-N4-N5 25°; C2-N4-N5-C6 -167°; C6-C7-C8-F9 -155° | 0.031 |
| 4 | C1-C2-N4-N5 179°; C2-N4-N5-C6 -34°; C6-C7-C8-F9 89° | 0.040 |
| 5 | C1-C2-N4-N5 -25°; C2-N4-N5-C6 99°; C6-C7-C8-F9 -155° | 0.055 |

CC(=O)N[N@@]1C[C@H]1CF:

| conformer | shape | energy above the lowest (eV) |
| --- | --- | --- |
| 1 | C1-C2-N4-N5 162°; C2-N4-N5-C6 72°; C6-C7-C8-F9 144° | 0.000 |
| 2 | C1-C2-N4-N5 13°; C2-N4-N5-C6 134°; C6-C7-C8-F9 10° | 0.030 |
| 3 | C1-C2-N4-N5 25°; C2-N4-N5-C6 -175°; C6-C7-C8-F9 156° | 0.041 |
| 4 | C1-C2-N4-N5 -159°; C2-N4-N5-C6 -142°; C6-C7-C8-F9 -73° | 0.068 |
| 5 | C1-C2-N4-N5 163°; C2-N4-N5-C6 70°; C6-C7-C8-F9 -97° | 0.126 |

CC(=O)N[N@@]1C[C@@H]1CO:

| conformer | shape | energy above the lowest (eV) |
| --- | --- | --- |
| 1 | C1-C2-N4-N5 -164°; C2-N4-N5-C6 -145°; C6-C7-C8-O9 -153°; C7-C8-O9-H19 34°; hydrogen bond O9-H···O3 2.02 Å | 0.000 |
| 2 | C1-C2-N4-N5 -164°; C2-N4-N5-C6 -138°; C6-C7-C8-O9 -30°; C7-C8-O9-H19 -53° | 0.066 |
| 3 | C1-C2-N4-N5 163°; C2-N4-N5-C6 75°; C6-C7-C8-O9 -30°; C7-C8-O9-H19 -46° | 0.132 |
| 4 | C1-C2-N4-N5 16°; C2-N4-N5-C6 122°; C6-C7-C8-O9 -32°; C7-C8-O9-H19 -50° | 0.139 |
| 5 | C1-C2-N4-N5 -25°; C2-N4-N5-C6 100°; C6-C7-C8-O9 -31°; C7-C8-O9-H19 -50° | 0.144 |